Calculated positions (Å) and forces (eV/Å, ±0.009), distorted molecules. Atoms in the order of the SMILES, hydrogens last

CC(=O)C[C@H](O)/C=C/C#N:

Energy above the relaxed shape: 3.46 eV

{"atoms": ["C", "C", "O", "C", "C", "O", "C", "C", "C", "N", "H", "H", "H", "H", "H", "H", "H", "H", "H"],
 "positions": [[-2.69, 1.73, -0.95], [-1.03, 1.5, -0.8], [-0.37, 2.32, -1.28], [-0.78, 0.24, 0.03], [0.78, 0.07, 0.34], [1.53, 0.19, -0.98], [1.08, -0.94, 1.1], [2.03, -1.85, 0.79], [2.21, -3.12, 1.51], [2.39, -4.0, 2.12], [-3.01, 0.83, -1.47], [-2.71, 2.52, -1.68], [-3.15, 1.84, -0.11], [-1.26, 0.14, 0.93], [-0.9, -0.71, -0.58], [0.94, 1.16, 0.86], [1.41, 1.06, -1.43], [0.61, -1.08, 2.14], [2.51, -1.86, -0.3]],
 "forces": [[5.42, -1.94, -5.44], [-7.39, -2.25, 2.55], [3.87, 2.08, -1.47], [4.59, -1.84, -3.64], [-2.27, 11.94, -5.89], [-0.65, -0.5, 1.25], [3.05, -7.71, 5.96], [0.3, -1.49, -2.6], [-1.73, 10.57, -6.05], [1.7, -9.12, 5.94], [-0.33, -0.09, 0.19], [-0.47, 0.61, 0.19], [-2.59, 0.88, 4.81], [-1.91, 0.24, 2.13], [-0.77, 1.3, 0.39], [0.21, -2.43, -0.62], [-0.36, -1.08, 1.38], [0.33, 0.51, -1.69], [-0.99, 0.34, 2.63]]}

Bond to hydrogen, length, relaxed length, force on H away from its neighbour:
C1–H11 1.09 1.09 0.08
C1–H12 1.08 1.08 0.33
C1–H13 0.96 1.09 5.53
C4–H14 1.02 1.09 2.74
C4–H15 1.14 1.10 -1.22
C5–H16 1.22 1.10 -2.41
O6–H17 0.99 0.97 -1.54
C7–H18 1.15 1.08 -1.73
C8–H19 1.19 1.08 -2.81

O=C(CC(F)(F)F)NCC(F)(F)F:

Energy above the relaxed shape: 10.76 eV

{"atoms": ["O", "C", "C", "C", "F", "F", "F", "N", "C", "C", "F", "F", "F", "H", "H", "H", "H", "H"],
 "positions": [[-1.45, 1.0, 0.91], [-0.86, 0.17, 0.52], [-1.41, -1.51, 0.72], [-0.34, -2.32, 1.26], [-0.98, -3.71, 1.44], [-0.16, -1.94, 2.34], [0.81, -2.63, 0.61], [0.36, 0.15, 0.06], [0.65, 1.61, -0.08], [0.95, 1.86, -1.72], [1.52, 3.33, -1.81], [1.8, 1.37, -2.33], [-0.19, 1.97, -2.17], [-1.65, -1.68, -0.42], [-2.18, -1.63, 0.95], [0.86, -0.5, -0.28], [2.08, 1.88, 0.31], [0.17, 2.41, 0.37]],
 "forces": [[-8.03, 10.92, 4.47], [3.06, -15.65, -1.48], [19.64, 6.23, -13.47], [-3.53, -7.15, -6.96], [1.24, 2.16, -0.6], [3.44, 2.9, 10.21], [-1.01, 1.01, 0.08], [-2.41, 9.46, 2.22], [10.47, -1.7, -4.03], [-2.47, 9.36, 10.73], [-1.49, -1.59, 0.93], [6.18, -6.67, -5.31], [-4.48, -0.48, -3.8], [1.18, -0.23, 1.53], [-20.07, -2.95, 8.21], [3.76, -5.17, -2.66], [-3.99, -0.99, -0.65], [-1.48, 0.54, 0.58]]}

Bond to hydrogen, length, relaxed length, force on H away from its neighbour:
C3–H14 1.18 1.09 -1.69
C3–H15 0.81 1.09 21.78
N8–H16 0.89 1.01 6.92
C9–H17 1.51 1.08 -4.13
C9–H18 1.04 1.08 1.35

C#CCCC(=O)C(=O)CB(O)O:

Energy above the relaxed shape: 1.35 eV

{"atoms": ["C", "C", "C", "C", "C", "O", "C", "O", "C", "B", "O", "O", "H", "H", "H", "H", "H", "H", "H", "H", "H"],
 "positions": [[1.39, -1.76, 0.92], [1.93, -0.74, 0.37], [2.34, 0.51, -0.23], [1.46, 1.64, 0.23], [0.04, 1.34, 0.34], [-0.67, 1.37, 1.35], [-0.57, 0.74, -0.98], [0.07, 0.82, -1.95], [-1.91, 0.1, -0.72], [-1.98, -1.18, 0.09], [-2.12, -2.48, -0.49], [-1.85, -1.28, 1.48], [0.98, -2.69, 1.31], [2.32, 0.44, -1.3], [3.39, 0.67, 0.11], [1.71, 1.94, 1.35], [1.61, 2.49, -0.38], [-2.25, -0.05, -1.8], [-2.54, 0.83, -0.22], [-2.16, -2.46, -1.39], [-1.6, -0.34, 1.76]],
 "forces": [[2.39, 4.36, -2.55], [-3.07, -5.76, 2.8], [1.21, -0.4, 0.26], [0.99, 1.42, 4.36], [-2.27, -1.4, 0.09], [1.42, 0.38, -1.23], [-1.58, 0.22, 4.94], [1.24, -0.07, -3.45], [-0.1, 1.15, -3.61], [0.44, -4.59, 1.43], [0.27, 2.05, 4.94], [0.34, 2.77, -1.15], [0.23, 0.62, -0.18], [0.11, -0.1, -0.21], [-0.57, 0.3, -0.42], [-0.06, -0.46, -2.31], [0.13, 1.02, -0.7], [-0.2, -0.06, 1.39], [-0.13, 0.37, 0.0], [-0.24, 0.12, -4.3], [-0.55, -1.93, -0.11]]}

Bond to hydrogen, length, relaxed length, force on H away from its neighbour:
C1–H13 1.09 1.06 -0.68
C3–H14 1.07 1.09 0.21
C3–H15 1.12 1.09 -0.62
C4–H16 1.19 1.09 -2.31
C4–H17 1.06 1.10 1.24
C9–H18 1.14 1.08 -1.25
C9–H19 1.09 1.09 0.32
O11–H20 0.90 0.95 4.31
O12–H21 1.01 0.97 -1.96

CC(=O)CO/C=C/S(C)(=O)=O:

Energy above the relaxed shape: 0.50 eV

{"atoms": ["C", "C", "O", "C", "O", "C", "C", "S", "C", "O", "O", "H", "H", "H", "H", "H", "H", "H", "H", "H", "H"],
 "positions": [[-1.83, 2.04, -1.03], [-2.3, 0.8, -0.4], [-3.05, -0.02, -0.96], [-1.86, 0.55, 1.06], [-0.68, 1.19, 1.39], [0.49, 0.65, 0.9], [0.56, -0.4, 0.07], [2.11, -0.87, -0.53], [2.44, -2.42, 0.22], [2.04, -1.0, -1.88], [3.07, 0.07, 0.04], [-2.36, 2.17, -2.02], [-2.03, 2.91, -0.44], [-0.72, 1.98, -1.24], [-2.62, 1.03, 1.71], [-1.85, -0.5, 1.24], [1.37, 1.14, 1.27], [-0.31, -0.97, -0.32], [3.36, -2.78, -0.19], [2.41, -2.39, 1.25], [1.66, -3.14, -0.12]],
 "forces": [[0.53, 0.04, -2.47], [-1.37, -1.85, -0.19], [1.48, 1.51, 1.14], [-1.45, 0.75, -0.72], [2.06, 0.01, 0.02], [-1.42, -0.18, 0.17], [-1.19, -0.47, -0.05], [1.7, 1.9, 5.61], [-1.5, -1.1, -2.3], [-0.36, -0.86, -5.2], [-0.63, -0.72, -0.37], [0.57, -0.21, 0.98], [0.02, 0.52, 0.64], [-1.05, 0.1, 0.34], [0.21, -0.32, -0.3], [0.12, -0.81, 0.25], [0.18, 0.27, 0.04], [0.79, 0.58, 0.31], [0.67, 0.0, -0.02], [0.24, 0.35, 1.99], [0.4, 0.51, 0.13]]}

Bond to hydrogen, length, relaxed length, force on H away from its neighbour:
C1–H12 1.13 1.09 -1.15
C1–H13 1.07 1.09 0.77
C1–H14 1.13 1.09 -1.10
C4–H15 1.11 1.09 -0.46
C4–H16 1.07 1.09 0.84
C6–H17 1.07 1.08 0.28
C7–H18 1.11 1.08 -1.03
C9–H19 1.07 1.08 0.58
C9–H20 1.03 1.09 1.99
C9–H21 1.11 1.09 -0.65

C=CC[C@H]1NC(=O)[C@@H]1C1CCC1:

Energy above the relaxed shape: 11.03 eV

{"atoms": ["C", "C", "C", "C", "N", "C", "O", "C", "C", "C", "C", "C", "H", "H", "H", "H", "H", "H", "H", "H", "H", "H", "H", "H", "H", "H", "H"],
 "positions": [[-0.66, -4.26, 1.1], [-0.76, -3.25, 0.15], [0.19, -2.47, -0.11], [-0.16, -0.89, 0.07], [-0.59, -0.65, 1.42], [0.17, 0.43, 1.53], [0.58, 1.52, 2.31], [0.64, 0.38, 0.1], [0.39, 1.39, -0.91], [-0.79, 2.24, -0.7], [0.01, 3.23, -1.07], [1.3, 2.68, -0.75], [-1.57, -4.71, 1.4], [-0.06, -4.2, 2.15], [-1.56, -3.22, -0.35], [0.68, -2.49, -1.07], [1.27, -2.38, 0.53], [-1.05, -0.72, -0.74], [-1.28, -0.96, 2.04], [1.79, -0.13, -0.02], [0.67, 0.98, -1.74], [-1.5, 1.64, -1.54], [-1.25, 2.28, 0.06], [-0.25, 4.25, -0.54], [0.37, 3.7, -1.99], [2.32, 3.01, -1.11], [1.3, 2.65, 0.41]],
 "forces": [[-0.15, 2.4, 2.79], [-1.17, -9.4, 8.02], [13.31, 11.39, -0.78], [-5.46, -2.79, -3.66], [0.44, 1.07, 0.92], [4.28, 8.7, 2.34], [-3.21, -6.38, -2.62], [4.95, -5.06, 0.55], [2.91, 0.13, 6.34], [-0.49, -8.36, -14.33], [2.62, 14.03, -1.88], [1.95, -1.81, 5.84], [-0.92, -1.03, -0.5], [-0.23, -0.04, -3.24], [-6.26, 0.06, -4.1], [-0.28, -0.3, -1.16], [-2.95, -1.31, -0.85], [1.4, -0.34, 1.87], [-0.95, -0.92, 0.69], [-2.31, 2.05, 0.67], [0.11, -2.43, -5.98], [0.61, 2.38, 1.88], [-5.89, 0.35, 11.11], [0.51, -1.3, -0.55], [-2.23, -0.68, -1.59], [-1.64, -0.86, -0.22], [1.05, 0.44, -1.57]]}

Bond to hydrogen, length, relaxed length, force on H away from its neighbour:
C1–H13 1.06 1.08 1.09
C1–H14 1.21 1.08 -2.93
C2–H15 0.94 1.08 7.48
C3–H16 1.08 1.09 0.91
C3–H17 1.26 1.09 -3.06
C4–H18 1.22 1.09 -2.32
N5–H19 0.98 1.00 1.40
C8–H20 1.26 1.09 -2.99
C9–H21 0.97 1.09 6.19
C10–H22 1.25 1.09 -2.75
C10–H23 0.89 1.09 12.56
C11–H24 1.18 1.09 -1.49
C11–H25 1.09 1.08 0.31
C12–H26 1.13 1.09 -1.66
C12–H27 1.16 1.09 -1.58

C#CCC/C(=N\C)N(C)C:

Energy above the relaxed shape: 0.51 eV

{"atoms": ["C", "C", "C", "C", "C", "N", "C", "N", "C", "C", "H", "H", "H", "H", "H", "H", "H", "H", "H", "H", "H", "H", "H", "H"],
 "positions": [[4.02, 1.3, 0.63], [2.82, 1.17, 0.69], [1.37, 0.99, 0.72], [0.94, -0.32, 0.03], [-0.56, -0.47, 0.05], [-1.21, -1.27, 0.8], [-0.49, -2.09, 1.76], [-1.27, 0.41, -0.75], [-2.71, 0.23, -0.76], [-0.72, 0.83, -2.02], [5.07, 1.42, 0.59], [1.03, 0.98, 1.76], [0.88, 1.84, 0.24], [1.32, -0.33, -0.99], [1.4, -1.16, 0.55], [0.08, -2.89, 1.27], [0.21, -1.52, 2.38], [-1.21, -2.57, 2.42], [-3.06, -0.88, -1.37], [-3.08, 0.18, 0.25], [-3.16, 1.08, -1.28], [0.29, 1.22, -1.9], [-0.69, 0.02, -2.76], [-1.34, 1.64, -2.42]],
 "forces": [[-0.03, 0.0, 0.0], [0.0, 0.01, 0.0], [0.01, -0.01, -0.01], [0.01, 0.0, 0.0], [0.06, -0.06, 0.08], [0.02, 0.03, 0.0], [0.01, 0.02, 0.03], [-0.46, -0.12, -0.09], [-0.51, -2.63, -1.44], [0.0, -0.01, -0.06], [0.02, 0.0, 0.0], [0.0, 0.0, 0.0], [0.0, 0.01, 0.0], [0.0, 0.0, 0.0], [0.0, 0.0, 0.0], [0.01, -0.01, -0.02], [-0.02, -0.01, -0.02], [0.0, 0.0, -0.01], [0.95, 3.17, 1.72], [-0.03, -0.22, -0.11], [-0.03, -0.16, -0.12], [0.01, 0.01, 0.01], [-0.02, 0.0, 0.03], [0.01, -0.01, 0.0]]}

Bond to hydrogen, length, relaxed length, force on H away from its neighbour:
C1–H11 1.06 1.06 0.02
C3–H12 1.09 1.09 0.00
C3–H13 1.09 1.09 0.01
C4–H14 1.09 1.09 0.00
C4–H15 1.09 1.09 0.00
C7–H16 1.10 1.10 0.02
C7–H17 1.10 1.10 -0.03
C7–H18 1.09 1.09 -0.01
C9–H19 1.31 1.10 -3.73
C9–H20 1.08 1.08 -0.08
C9–H21 1.09 1.09 -0.05
C10–H22 1.09 1.09 0.01
C10–H23 1.10 1.10 -0.02
C10–H24 1.10 1.10 -0.01

O[C@H](Cc1ccccc1)CC1CCC1:

Energy above the relaxed shape: 2.26 eV

{"atoms": ["O", "C", "C", "C", "C", "C", "C", "C", "C", "C", "C", "C", "C", "C", "H", "H", "H", "H", "H", "H", "H", "H", "H", "H", "H", "H", "H", "H", "H", "H", "H", "H"],
 "positions": [[-1.86, -0.91, 1.73], [-0.91, 0.08, 1.36], [-1.44, 0.94, 0.21], [-1.66, 0.15, -1.06], [-0.68, 0.09, -2.05], [-0.87, -0.68, -3.19], [-2.04, -1.41, -3.36], [-3.03, -1.35, -2.38], [-2.84, -0.57, -1.24], [0.45, -0.55, 1.09], [1.58, 0.44, 0.94], [2.89, -0.04, 1.2], [3.45, 1.16, 1.72], [1.98, 1.31, 2.15], [-1.95, -1.51, 0.99], [-0.82, 0.72, 2.24], [-0.74, 1.76, 0.02], [-2.38, 1.38, 0.54], [0.23, 0.65, -1.93], [-0.1, -0.72, -3.95], [-2.19, -2.01, -4.24], [-3.95, -1.9, -2.5], [-3.62, -0.51, -0.49], [0.38, -1.19, 0.2], [0.67, -1.21, 1.93], [1.42, 1.09, 0.07], [3.5, -0.26, -0.06], [3.11, -0.99, 1.51], [3.76, 1.97, 1.06], [4.2, 1.03, 2.5], [1.57, 2.32, 2.22], [1.78, 0.78, 3.08]],
 "forces": [[0.0, 0.01, 0.0], [-0.03, -0.05, 0.01], [-0.03, -0.01, 0.0], [-0.02, -0.03, -0.01], [0.02, 0.03, 0.03], [0.02, 0.0, -0.04], [0.0, -0.01, -0.02], [-0.04, -0.01, 0.0], [0.02, 0.02, 0.01], [-0.23, 0.1, 0.05], [-3.1, 0.65, 1.34], [5.15, -3.1, -9.68], [0.48, 2.12, 2.84], [-1.24, 2.07, 1.16], [0.0, 0.01, 0.0], [0.0, -0.01, -0.02], [0.01, 0.02, -0.01], [0.02, 0.01, 0.0], [-0.01, -0.02, -0.01], [-0.01, 0.0, 0.02], [0.0, 0.01, 0.02], [0.02, 0.01, 0.0], [0.0, 0.0, 0.0], [0.02, 0.01, 0.0], [-0.01, 0.04, -0.02], [0.5, -0.23, -0.06], [-1.23, 0.12, 2.83], [-0.06, -1.69, 1.66], [-0.1, -0.46, -0.34], [-0.03, 0.23, 0.13], [-0.12, 0.17, 0.13], [0.0, 0.01, -0.02]]}

Bond to hydrogen, length, relaxed length, force on H away from its neighbour:
O1–H15 0.96 0.96 -0.01
C2–H16 1.09 1.09 -0.02
C3–H17 1.09 1.09 0.02
C3–H18 1.09 1.09 -0.01
C5–H19 1.08 1.08 -0.02
C6–H20 1.08 1.08 -0.02
C7–H21 1.08 1.08 -0.02
C8–H22 1.08 1.08 -0.02
C9–H23 1.08 1.08 0.00
C10–H24 1.10 1.10 -0.01
C10–H25 1.09 1.09 -0.04
C11–H26 1.10 1.10 -0.16
C12–H27 1.42 1.09 -3.06
C12–H28 1.02 1.08 2.06
C13–H29 1.09 1.09 -0.16
C13–H30 1.09 1.09 0.04
C14–H31 1.09 1.09 0.21
C14–H32 1.09 1.09 -0.02

C#CCCSSCc1ccc(Cl)cc1:

Energy above the relaxed shape: 4.76 eV

{"atoms": ["C", "C", "C", "C", "S", "S", "C", "C", "C", "C", "C", "Cl", "C", "C", "H", "H", "H", "H", "H", "H", "H", "H", "H", "H", "H"],
 "positions": [[0.98, -2.68, -2.63], [1.29, -1.45, -2.4], [1.72, -0.24, -2.01], [1.74, -0.12, -0.62], [2.23, 1.47, 0.09], [0.87, 2.66, -0.65], [-0.46, 2.63, 0.8], [-0.99, 1.19, 0.98], [-0.43, 0.57, 2.27], [-0.95, -0.83, 2.27], [-1.58, -1.42, 1.29], [-2.2, -3.18, 1.62], [-2.12, -0.87, 0.21], [-1.7, 0.59, 0.04], [0.61, -3.55, -2.99], [1.04, 0.52, -2.3], [2.66, 0.09, -2.45], [0.99, -0.42, 0.01], [2.67, -0.88, -0.27], [-0.06, 3.11, 1.76], [-1.17, 3.27, 0.48], [0.21, 1.21, 2.9], [-0.44, -1.37, 3.23], [-2.72, -1.11, -0.54], [-2.08, 1.06, -0.82]],
 "forces": [[2.22, 8.29, 1.79], [-2.97, -11.26, -3.1], [0.83, 4.52, -1.93], [5.86, -1.61, 5.25], [1.42, -0.66, 0.03], [-2.05, 1.19, 1.19], [2.3, -2.04, 0.58], [4.59, 3.32, 4.74], [-3.94, -1.98, -5.11], [6.87, 3.51, 7.5], [-3.32, -5.12, -0.65], [0.9, 1.67, -0.28], [2.87, 6.71, -0.06], [-2.13, -5.19, 0.32], [-0.79, -2.03, -0.69], [-1.08, 0.88, -1.08], [0.29, -0.3, -0.04], [-2.41, -1.02, 0.52], [-2.13, 2.0, -0.36], [-0.02, -0.97, -1.28], [-2.4, 2.01, -1.36], [-0.7, -1.23, -0.17], [-1.9, 0.6, -2.59], [-2.08, -2.14, -2.15], [-0.23, 0.85, -1.07]]}

Bond to hydrogen, length, relaxed length, force on H away from its neighbour:
C1–H15 1.01 1.05 2.28
C3–H16 1.06 1.09 1.62
C3–H17 1.09 1.09 0.18
C4–H18 1.02 1.09 2.38
C4–H19 1.25 1.09 -2.90
C7–H20 1.15 1.08 -1.49
C7–H21 1.01 1.09 3.40
C9–H22 1.10 1.08 -1.22
C10–H23 1.21 1.08 -3.11
C13–H24 0.99 1.07 3.41
C14–H25 1.05 1.08 1.34